Conformers, computed (isolated molecules, atoms numbered as in the SMILES, hydrogens last, ±0.1 kcal/mol)

O=C[C@@H](NCc1c[nH]c(Cl)c1)c1ccccc1

{"conformer": "1", "shape": "O1-C2-C3-N4 9°; C2-C3-N4-C5 -146°; C3-N4-C5-C6 -62°; N4-C5-C6-C7 120°; C2-C3-C12-C13 108°; hydrogen bond N4-H···O1 2.19 Å", "energy_above_the_lowest_kcal_per_mol": 0.00}
{"conformer": "2", "shape": "O1-C2-C3-N4 15°; C2-C3-N4-C5 -162°; C3-N4-C5-C6 53°; N4-C5-C6-C7 84°; C2-C3-C12-C13 94°", "energy_above_the_lowest_kcal_per_mol": 0.20}
{"conformer": "3", "shape": "O1-C2-C3-N4 13°; C2-C3-N4-C5 -157°; C3-N4-C5-C6 -179°; N4-C5-C6-C7 -121°; C2-C3-C12-C13 92°", "energy_above_the_lowest_kcal_per_mol": 0.70}
{"conformer": "4", "shape": "O1-C2-C3-N4 128°; C2-C3-N4-C5 -71°; C3-N4-C5-C6 -57°; N4-C5-C6-C7 103°; C2-C3-C12-C13 -82°", "energy_above_the_lowest_kcal_per_mol": 0.87}
{"conformer": "5", "shape": "O1-C2-C3-N4 143°; C2-C3-N4-C5 -81°; C3-N4-C5-C6 68°; N4-C5-C6-C7 -116°; C2-C3-C12-C13 95°", "energy_above_the_lowest_kcal_per_mol": 0.89}

C1CC[C@@]23NCN[C@H]2CC[C@@H]3C1

{"conformer": "1", "shape": "N5 on C4 axial; C8 on C4 equatorial; C10 on C11 equatorial", "energy_above_the_lowest_kcal_per_mol": 0.00}
{"conformer": "2", "shape": "N5 on C4 axial; C8 on C4 equatorial; C10 on C11 equatorial", "energy_above_the_lowest_kcal_per_mol": 1.71}
{"conformer": "3", "shape": "differs in other angles", "energy_above_the_lowest_kcal_per_mol": 1.92}

CC(=O)C[C@@H]1O[C@@H]1S

{"conformer": "1", "shape": "C1-C2-C4-C5 -172°; C2-C4-C5-O6 157°; O6-C7-S8-H16 81°", "energy_above_the_lowest_kcal_per_mol": 0.00}
{"conformer": "2", "shape": "C1-C2-C4-C5 87°; C2-C4-C5-O6 -76°; O6-C7-S8-H16 91°", "energy_above_the_lowest_kcal_per_mol": 0.14}
{"conformer": "3", "shape": "C1-C2-C4-C5 160°; C2-C4-C5-O6 -89°; O6-C7-S8-H16 89°", "energy_above_the_lowest_kcal_per_mol": 0.19}
{"conformer": "4", "shape": "C1-C2-C4-C5 -75°; C2-C4-C5-O6 -10°; O6-C7-S8-H16 -44°", "energy_above_the_lowest_kcal_per_mol": 0.88}

C#CCC[C@@H](CN)NC(C)=O

{"conformer": "1", "shape": "C2-C3-C4-C5 -179°; C3-C4-C5-C6 176°; C4-C5-C6-N7 69°; C5-C6-N7-H20 165°; C4-C5-N8-C9 100°", "energy_above_the_lowest_kcal_per_mol": 0.00}
{"conformer": "2", "shape": "C2-C3-C4-C5 83°; C3-C4-C5-C6 -62°; C4-C5-C6-N7 83°; C5-C6-N7-H20 155°; C4-C5-N8-C9 77°", "energy_above_the_lowest_kcal_per_mol": 0.81}
{"conformer": "3", "shape": "C2-C3-C4-C5 176°; C3-C4-C5-C6 64°; C4-C5-C6-N7 65°; C5-C6-N7-H20 167°; C4-C5-N8-C9 79°", "energy_above_the_lowest_kcal_per_mol": 1.14}
{"conformer": "4", "shape": "C2-C3-C4-C5 -62°; C3-C4-C5-C6 -49°; C4-C5-C6-N7 -56°; C5-C6-N7-H20 176°; C4-C5-N8-C9 149°", "energy_above_the_lowest_kcal_per_mol": 1.25}
{"conformer": "5", "shape": "C2-C3-C4-C5 79°; C3-C4-C5-C6 174°; C4-C5-C6-N7 -69°; C5-C6-N7-H20 167°; C4-C5-N8-C9 157°", "energy_above_the_lowest_kcal_per_mol": 1.56}

Clc1cnc(C[C@@H]2COCSC2)nc1/N=C/c1ccccc1

{"conformer": "1", "shape": "N4-C5-C6-C7 112°; C5-C6-C7-C8 -65°; N13-C14-N15-C16 38°; N15-C16-C17-C18 1°; C6 on C7 equatorial", "energy_above_the_lowest_kcal_per_mol": 0.00}
{"conformer": "2", "shape": "N4-C5-C6-C7 79°; C5-C6-C7-C8 -172°; N13-C14-N15-C16 33°; N15-C16-C17-C18 -2°; C6 on C7 equatorial", "energy_above_the_lowest_kcal_per_mol": 0.09}
{"conformer": "3", "shape": "N4-C5-C6-C7 72°; C5-C6-C7-C8 -175°; N13-C14-N15-C16 -32°; N15-C16-C17-C18 2°; C6 on C7 equatorial", "energy_above_the_lowest_kcal_per_mol": 0.15}
{"conformer": "4", "shape": "N4-C5-C6-C7 -66°; C5-C6-C7-C8 -61°; N13-C14-N15-C16 36°; N15-C16-C17-C18 1°; C6 on C7 equatorial", "energy_above_the_lowest_kcal_per_mol": 0.37}
{"conformer": "5", "shape": "N4-C5-C6-C7 157°; C5-C6-C7-C8 73°; N13-C14-N15-C16 38°; N15-C16-C17-C18 -178°; C6 on C7 equatorial", "energy_above_the_lowest_kcal_per_mol": 2.02}

COc1cnc(O)cc1N

{"conformer": "1", "shape": "C1-O2-C3-C4 0°; N5-C6-O7-H15 0°; C8-C9-N10-H17 -163°", "energy_above_the_lowest_kcal_per_mol": 0.00}
{"conformer": "2", "shape": "C1-O2-C3-C4 -91°; N5-C6-O7-H15 0°; C8-C9-N10-H17 -23°", "energy_above_the_lowest_kcal_per_mol": 1.44}
{"conformer": "3", "shape": "C1-O2-C3-C4 0°; N5-C6-O7-H15 -180°; C8-C9-N10-H17 -163°", "energy_above_the_lowest_kcal_per_mol": 5.29}